Computed bonds broken and formed (gas phase, 298.15 K, bond dissociation enthalpies in kcal/mol, machine-learned potential, ±0.5 kcal/mol)

NCc1cc(O)ccn1 + ClCl → NCc1cc(O)c(Cl)cn1 + Cl
Broken: C-H in NCc1cc(O)ccn1 115.0, Cl-Cl in ClCl 57.8
Formed: C-Cl in NCc1cc(O)c(Cl)cn1 98.8, H-Cl in Cl 103.0
ΔH = 172.8 - 201.8 = -29.0 kcal/mol

C#Cc1ccc(C#N)nc1 + [H][H] → C#N + C#Cc1cccnc1
Broken: C-C in C#Cc1ccc(C#N)nc1 126.0, H-H in [H][H] 104.1
Formed: C-H in C#N 126.3, C-H in C#Cc1cccnc1 107.8
ΔH = 230.1 - 234.1 = -4.0 kcal/mol

CCC(O)C(=O)OCC=O + CCl → CC=O + CCC(O)C(=O)OCCl
Broken: C-C in CCC(O)C(=O)OCC=O 81.4, C-Cl in CCl 83.6
Formed: C-C in CC=O 84.4, C-Cl in CCC(O)C(=O)OCCl 82.7
ΔH = 165.0 - 167.1 = -2.1 kcal/mol